A relaxed molecule: calculated positions (Å); atoms in the order of the SMILES, hydrogens last

## CO/C=C\[C@H]1C[C@@H]1c1ccc(N)cc1

Double bond: C3=C4
Aromatic bonds: C8:C9, C8:C14, C9:C10, C10:C11, C11:C13, C13:C14

Angles: C1–O2–C3 114°, O2–C3–C4 122°, C3–C4–C5 124°, C4–C5–C6 120°, C4–C5–C7 120°, C6–C5–C7 60°, C5–C6–C7 60°, C5–C7–C6 60°, C5–C7–C8 119°, C6–C7–C8 120°, C7–C8–C9 121°, C7–C8–C14 121°, C9–C8–C14 118°, C8–C9–C10 121°, C9–C10–C11 120°, C10–C11–N12 121°, C10–C11–C13 119°, N12–C11–C13 121°, C11–C13–C14 120°, C8–C14–C13 121°

C3=C4 Z: O2 and C5 on the same side

atom,x (Å),y (Å),z (Å)
C1,2.630,-3.887,0.867
O2,1.616,-2.930,0.624
C3,0.375,-3.328,1.025
C4,-0.724,-2.663,0.669
C5,-0.727,-1.477,-0.202
C6,-1.989,-1.077,-0.924
C7,-1.486,-0.239,0.215
C8,-0.892,1.103,-0.044
C9,0.409,1.402,0.356
C10,0.962,2.657,0.138
C11,0.220,3.656,-0.494
N12,0.752,4.939,-0.667
C13,-1.085,3.366,-0.898
C14,-1.626,2.107,-0.675
H15,3.574,-3.416,0.608
H16,2.488,-4.776,0.252
H17,2.649,-4.175,1.920
H18,0.343,-4.200,1.669
H19,-1.667,-3.018,1.067
H20,0.201,-1.289,-0.723
H21,-2.868,-1.683,-0.762
H22,-1.884,-0.674,-1.920
H23,-2.038,-0.333,1.143
H24,1.001,0.635,0.839
H25,1.975,2.865,0.457
H26,0.342,5.451,-1.429
H27,1.757,4.959,-0.720
H28,-1.674,4.130,-1.390
H29,-2.636,1.897,-1.004